# Calculated deprotonation enthalpies (gas phase, 298.15 K, ±1.9 kJ/mol)

## CC(=O)c1cnno1

ion formed: atom, deprotonation enthalpy (kJ/mol)
- [CH2-]C(=O)c1cnno1: C, 1454

## OCC(Cl)C1CC1

- [O-]CC(Cl)C1CC1: O, 1535

## O=C(NCO)NCCO

- O=C([N-]CCO)NCO: N, 1447
- O=C([N-]CO)NCCO: N, 1448
- O=C(NC[O-])NCCO: O, 1458
- O=C(NCO)NCC[O-]: O, 1501

## SC1C=CC=CC=C1

- [S-]C1C=CC=CC=C1: S, 1455

## CCCCCCC(N)=O

- CCCCCCC([NH-])=O: N, 1501
- CCCCC[CH-]C(N)=O: C, 1563